**Conformers of C#Cc1ccc(/C=N/O)cc1Oc1cc(C)cn1C#N (computed, isolated molecules, atoms numbered as in the SMILES, hydrogens last, ±0.1 kcal/mol)**

{"conformer": "1", "shape": "C5-C6-C7-N8 180°; C7-N8-O9-H25 180°; C10-C11-O12-C13 13°; C11-O12-C13-C14 -107°", "relative_energy_kcal_per_mol": 0.00}
{"conformer": "2", "shape": "C5-C6-C7-N8 -179°; C7-N8-O9-H25 180°; C10-C11-O12-C13 -120°; C11-O12-C13-C14 38°", "relative_energy_kcal_per_mol": 0.17}
{"conformer": "3", "shape": "C5-C6-C7-N8 -2°; C7-N8-O9-H25 180°; C10-C11-O12-C13 -123°; C11-O12-C13-C14 40°", "relative_energy_kcal_per_mol": 0.33}